## Calculated conformers (gas phase, atoms numbered as in the SMILES, hydrogens last, ±0.1 kcal/mol)

### CO[C@@H](N)N1C[C@@H](N)CC[C@H](C(C)(C)C)C1

conformer	shape	relative energy (kcal/mol)
1	C1-O2-C3-N4 167°; O2-C3-N4-H21 56°; O2-C3-N5-C6 -66°; C6-C7-N8-H26 58°; C10-C11-C12-C13 -175°	0.00
2	C1-O2-C3-N4 68°; O2-C3-N4-H21 180°; O2-C3-N5-C6 74°; C6-C7-N8-H26 -170°; C10-C11-C12-C13 47°	0.88
3	C1-O2-C3-N4 172°; O2-C3-N4-H21 53°; O2-C3-N5-C6 164°; C6-C7-N8-H26 177°; C10-C11-C12-C13 -68°	0.91
4	C1-O2-C3-N4 -66°; O2-C3-N4-H21 -58°; O2-C3-N5-C6 -82°; C6-C7-N8-H26 66°; C10-C11-C12-C13 -174°	1.14
5	C1-O2-C3-N4 172°; O2-C3-N4-H21 53°; O2-C3-N5-C6 164°; C6-C7-N8-H26 59°; C10-C11-C12-C13 172°	1.66

### CO[C@@H](N)N1C[C@H](N)CC[C@@H](C(C)(C)C)C1

conformer	shape	relative energy (kcal/mol)
1	C1-O2-C3-N4 173°; O2-C3-N4-H21 -59°; O2-C3-N5-C6 167°; C6-C7-N8-H26 -58°; C10-C11-C12-C13 -68°	0.00
2	C1-O2-C3-N4 168°; O2-C3-N4-H21 -171°; O2-C3-N5-C6 -62°; C6-C7-N8-H26 -63°; C10-C11-C12-C13 -69°	1.02
3	C1-O2-C3-N4 174°; O2-C3-N4-H21 -171°; O2-C3-N5-C6 93°; C6-C7-N8-H26 -172°; C10-C11-C12-C13 -68°	1.29
4	C1-O2-C3-N4 163°; O2-C3-N4-H21 46°; O2-C3-N5-C6 -63°; C6-C7-N8-H26 -175°; C10-C11-C12-C13 174°	1.97
5	C1-O2-C3-N4 173°; O2-C3-N4-H21 -172°; O2-C3-N5-C6 164°; C6-C7-N8-H26 -58°; C10-C11-C12-C13 174°	1.98

### CO[C@@H](N)N1C[C@H](N)CC[C@H](C(C)(C)C)C1

conformer	shape	relative energy (kcal/mol)
1	C1-O2-C3-N4 72°; O2-C3-N4-H21 82°; O2-C3-N5-C6 -54°; C6-C7-N8-H26 -61°; C10-C11-C12-C13 -174°	0.00
2	C1-O2-C3-N4 171°; O2-C3-N4-H21 55°; O2-C3-N5-C6 -64°; C6-C7-N8-H26 -68°; C10-C11-C12-C13 165°	1.39
3	C1-O2-C3-N4 170°; O2-C3-N4-H21 -61°; O2-C3-N5-C6 164°; C6-C7-N8-H26 56°; C10-C11-C12-C13 -179°	2.01
4	C1-O2-C3-N4 171°; O2-C3-N4-H21 -174°; O2-C3-N5-C6 -65°; C6-C7-N8-H26 -64°; C10-C11-C12-C13 -175°	2.39
5	C1-O2-C3-N4 174°; O2-C3-N4-H21 56°; O2-C3-N5-C6 165°; C6-C7-N8-H26 147°; C10-C11-C12-C13 -67°	2.61

### C1CC([C@@H]2CS2)C1

conformer	shape	relative energy (kcal/mol)
1	C2-C3-C4-C5 34°	0.00
2	C2-C3-C4-C5 160°	0.13
3	C2-C3-C4-C5 164°	0.94
4	C2-C3-C4-C5 47°	0.98
5	C2-C3-C4-C5 -77°	1.35

### CO[C@@H]1CSCc2n[nH]nc21

conformer	shape	relative energy (kcal/mol)
1	C1-O2-C3-C4 -159°	0.00
2	C1-O2-C3-C4 -170°	0.25
3	C1-O2-C3-C4 67°	1.68
4	C1-O2-C3-C4 -77°	1.72
5	C1-O2-C3-C4 70°	2.34

### COc1csc(-c2ccccc2)n1

conformer	shape	relative energy (kcal/mol)
1	C1-O2-C3-C4 179°; S5-C6-C7-C8 0°	0.00
2	C1-O2-C3-C4 0°; S5-C6-C7-C8 0°	0.53